Enthalpies of isomers, computed (isolated molecules, 298.15 K)

C13H23N7O3S (±0.3 kcal/mol):

isomer: ΔH relative to the lowest isomer listed (kcal/mol)
NS(=O)(=O)c1nnnn1/C=C/[C@H]1CC[C@H](CO[C@@H]2CCNC2)NC1: 0.0
NS(=O)(=O)c1nnnn1/C=C/[C@H]1CC[C@@H](CO[C@@H]2CCNC2)NC1: 0.6
NS(=O)(=O)c1nnnn1/C=C/[C@H]1CC[C@@H](CO[C@H]2CCNC2)NC1: 3.2
NS(=O)(=O)c1nnnn1/C=C\[C@H]1CC[C@H](CO[C@H]2CCNC2)NC1: 5.5

C7H13N2O3P (±0.6 kcal/mol):

CC(=O)N/C=N/OC(=O)CP(C)C: 0.0
CC(=O)NCC(=O)O/N=C/P(C)C: 5.9

C5H10FNO (±0.18 kcal/mol):

CN(C)[C@H]1O[C@@H]1CF: 0.0
CN(C)[C@H]1O[C@H]1CF: 0.1

C14H11NO (±0.3 kcal/mol):

C#CC(=C)CO/C=C\c1ccc(C#N)cc1: 0.0
C#CC(=C)CO/C=C/c1ccc(C#N)cc1: 0.6

C20H30N2 (±0.3 kcal/mol):

c1ccc(NCN2CCC[C@H]3CCC[C@@H]4CCC[C@H]4[C@@H]32)cc1: 0.0
c1ccc(NCN2CCC[C@H]3CCC[C@H]4CCC[C@@H]4[C@H]32)cc1: 0.4
c1ccc(NCN2CCC[C@H]3CCC[C@H]4CCC[C@H]4[C@@H]32)cc1: 2.1
c1ccc(NCN2CCC[C@H]3CCC[C@@H]4CCC[C@H]4[C@H]32)cc1: 6.1

C13H16N2O (±0.7 kcal/mol):

C=CC1(C(=O)Nc2ccccn2)CCCC1: 0.0
O=C(Nc1ccc2c(c1)CCC2)NC1CC1: 0.8
CC(=O)c1cccc2c1cnn2C(C)(C)C: 0.9
CC(C)(N)c1ccc2c(NO)cccc2c1: 26.0
CCc1c(C#N)cc(/C=N/O)cc1C(C)C: 33.0
C=Cn1ccc([C@H](c2ccoc2)C(C)C)n1: 39.4
NCc1cccc(C#CC[C@H]2COCN2)c1: 51.3
C#Cc1cnnc2c1C[C@H](OCC)CCC2: 65.2

C9H9F3O3 (±0.7 kcal/mol):

OC(O)(COC(F)(F)F)c1ccccc1: 0.0
O[C@H](COC(F)(F)F)Oc1ccccc1: 10.3

C7H8N2O (±0.5 kcal/mol):

c1cnc2c(n1)CCOC2: 0.0
NNc1cccc(C=O)c1: 11.6
CC(C)c1cc(C#N)no1: 24.7
C#Cc1cc(N(C)C)on1: 68.2